Conformers, calculated (isolated molecules, atoms numbered as in the SMILES, hydrogens last, ±0.1 kcal/mol)

**F/C=C/C=C/C=C\C1CCC1**

conformer: shape, ΔE (kcal/mol)
1: C2-C3-C4-C5 179°; C4-C5-C6-C7 178°; C6-C7-C8-C9 -129°, 0.00
2: C2-C3-C4-C5 180°; C4-C5-C6-C7 -180°; C6-C7-C8-C9 -179°, 1.82
3: C2-C3-C4-C5 -180°; C4-C5-C6-C7 180°; C6-C7-C8-C9 -54°, 2.65
4: C2-C3-C4-C5 180°; C4-C5-C6-C7 -38°; C6-C7-C8-C9 109°, 2.78
5: C2-C3-C4-C5 -36°; C4-C5-C6-C7 -180°; C6-C7-C8-C9 128°, 2.96

**O=N[C@@H](CCF)C(F)(F)F**

1: O1-N2-C3-C4 98°; N2-C3-C4-C5 -76°; C3-C4-C5-F6 -62°; N2-C3-C7-F8 176°, 0.00
2: O1-N2-C3-C4 3°; N2-C3-C4-C5 -77°; C3-C4-C5-F6 -59°; N2-C3-C7-F8 55°, 0.41
3: O1-N2-C3-C4 89°; N2-C3-C4-C5 -176°; C3-C4-C5-F6 57°; N2-C3-C7-F8 51°, 0.87
4: O1-N2-C3-C4 23°; N2-C3-C4-C5 -151°; C3-C4-C5-F6 58°; N2-C3-C7-F8 179°, 0.92
5: O1-N2-C3-C4 83°; N2-C3-C4-C5 60°; C3-C4-C5-F6 -171°; N2-C3-C7-F8 -178°, 2.25

**CN1CC[C@@H](Cl)C1**

1: differs in other angles, 0.00
2: differs in other angles, 0.52
3: differs in other angles, 2.78

**COC(=O)C/C(O)=C\C(F)(F)F**

1: C1-O2-C3-O4 -1°; O2-C3-C5-C6 144°; C3-C5-C6-O7 44°; C5-C6-O7-H18 -21°; C6-C8-C9-F10 -57°; hydrogen bond O7-H···O4 1.82 Å, 0.00
2: C1-O2-C3-O4 -1°; O2-C3-C5-C6 144°; C3-C5-C6-O7 46°; C5-C6-O7-H18 -24°; C6-C8-C9-F10 -111°; hydrogen bond O7-H···O4 1.82 Å, 1.10
3: C1-O2-C3-O4 2°; O2-C3-C5-C6 62°; C3-C5-C6-O7 -58°; C5-C6-O7-H18 17°; C6-C8-C9-F10 -178°, 2.95

**C#CCc1cc(-c2ccc(C(F)(F)F)cc2)no1**

1: C2-C3-C4-C5 -1°; C5-C6-C7-C8 -10°; C9-C10-C11-F12 107°, 0.00
2: C2-C3-C4-C5 1°; C5-C6-C7-C8 -164°; C9-C10-C11-F12 34°, 0.04

**C[N+](C)([O-])CCCC(=O)O**

1: C1-N2-C5-C6 58°; N2-C5-C6-C7 62°; C5-C6-C7-C8 54°; C6-C7-C8-O9 98°; C7-C8-O10-H23 3°; hydrogen bond O10-H···O4 1.58 Å, 0.00
2: C1-N2-C5-C6 -180°; N2-C5-C6-C7 -68°; C5-C6-C7-C8 108°; C6-C7-C8-O9 106°; C7-C8-O10-H23 -3°; hydrogen bond O10-H···O4 1.54 Å, 1.27
3: C1-N2-C5-C6 65°; N2-C5-C6-C7 166°; C5-C6-C7-C8 69°; C6-C7-C8-O9 4°; C7-C8-O10-H23 -179°, 6.32
4: C1-N2-C5-C6 59°; N2-C5-C6-C7 61°; C5-C6-C7-C8 59°; C6-C7-C8-O9 12°; C7-C8-O10-H23 180°, 6.45
5: C1-N2-C5-C6 -178°; N2-C5-C6-C7 74°; C5-C6-C7-C8 -179°; C6-C7-C8-O9 10°; C7-C8-O10-H23 -178°, 7.22